## Geometry (calculated, gas phase, Å, at the energy minimum)

### C=C/C=C(\CF)C(=O)C(F)(F)F, C7H6F4O

18
C7H6F4O
F -2.703 0.139 0.539
C -0.543 -0.112 -0.480
C -0.292 0.466 1.971
O -0.512 -0.659 -2.765
H 1.253 0.126 0.546
H -2.351 0.576 -1.387
F 2.186 0.750 -1.535
F 2.191 -1.355 -1.046
C 1.664 -0.437 -1.864
C 0.591 0.692 2.954
H 1.657 0.641 2.772
C 0.118 -0.417 -1.760
H -2.353 -1.136 -0.970
C 0.174 0.149 0.635
H 0.267 0.930 3.956
F 2.041 -0.722 -3.095
H -1.350 0.519 2.164
C -2.038 -0.148 -0.636

Rotational constants (GHz): 1.300, 0.638, 0.464

### C#C[C@@H](C=C)O/C=C\N, C7H9NO

18
C7H9NO
H -2.942 0.498 -0.656
C -0.529 -0.174 -1.173
N -2.599 1.033 -1.439
O -0.954 -0.658 0.049
H 2.605 0.415 1.309
H -0.281 1.449 1.482
C 0.526 0.737 1.349
H 0.452 -0.471 -1.511
C 0.054 -0.663 1.061
H 2.816 -3.030 0.214
H -1.053 0.909 -2.876
H -3.296 1.106 -2.160
C 1.796 1.118 1.448
C 2.037 -2.351 0.455
C 1.145 -1.590 0.731
C -1.359 0.578 -1.896
H 2.048 2.144 1.673
H -0.465 -1.049 1.939

Rotational constants (GHz): 2.711, 1.026, 0.864

### NCC[C@@H](CC=O)C(F)(F)F, C6H10F3NO

21
C6H10F3NO
H 0.499 -1.314 0.028
H -1.928 0.985 -1.780
N -0.124 -0.098 -2.213
C -0.972 0.701 -1.331
O 2.145 1.892 -0.806
C 1.046 0.582 0.879
H -0.439 1.626 -1.112
H 1.713 0.301 1.699
C -1.246 -0.058 -0.041
H -1.883 -0.918 -0.252
C 0.033 -0.543 0.644
C 1.941 0.810 -0.311
F -0.827 -0.369 2.843
H -0.647 -0.873 -2.601
H 0.555 1.517 1.148
H 2.444 -0.092 -0.697
F 0.780 -1.766 2.521
H 0.206 0.456 -2.991
F -1.192 -2.209 1.782
H -1.799 0.591 0.641
C -0.304 -1.221 1.950

Rotational constants (GHz): 1.606, 0.724, 0.590

### Cc1ccc([C@@H]2N[C@H]2[S@@](C)=O)cc1, C10H13NOS

26
C10H13NOS
H -1.826 -0.918 -4.237
H -1.354 1.311 0.071
H 0.796 0.579 5.041
H -1.452 -2.529 -4.917
H 2.418 -0.590 0.705
H 0.106 0.626 -3.036
C 1.563 -0.050 1.091
H -1.464 1.883 2.474
C -0.500 -0.859 -1.828
C -0.560 1.011 0.740
C 0.530 0.310 0.229
H 2.316 -0.011 3.095
H 1.582 -0.270 -1.603
C 0.417 0.977 2.961
H 0.940 2.273 4.591
H -0.653 1.540 4.737
C -1.581 -1.952 -4.005
O 0.947 -1.212 -3.960
N -0.361 0.554 -2.130
S -0.011 -1.995 -3.134
H -1.362 -1.166 -1.248
C 0.592 -0.080 -1.201
C 1.505 0.278 2.440
H -2.347 -2.408 -3.379
C 0.370 1.360 4.413
C -0.611 1.337 2.090

Rotational constants (GHz): 2.400, 0.287, 0.274